Calculated proton affinities (gas phase, 298.15 K, ±0.5 kcal/mol)

C=CC=Nc1ccncc1

ion formed: atom, proton affinity (kcal/mol)
C=CC=Nc1cc[nH+]cc1: N, 229.6
C=CC=[NH+]c1ccncc1: N, 217.0

O=C1C=C(CF)C(=O)O1

O=C1C=C(CF)C(=[OH+])O1: O, 181.2
O=C1OC(=[OH+])C=C1CF: O, 179.5

CC(C)(C)C1CCCC(C=O)N1

CC(C)(C)C1CCCC(C=O)[NH2+]1: N, 230.0

CS(=O)(=O)COCC(N)=O

CS(=O)(=O)COCC(N)=[OH+]: O, 214.8

COC(=O)CC(C)CC#N

COC(=[OH+])CC(C)CC#N: O, 202.5
COC(=O)CC(C)CC#[NH+]: N, 195.3
C[OH+]C(=O)CC(C)CC#N: O, 187.3

C=Cc1cccc(C=CCC(N)=O)c1

C=Cc1cccc(C=CCC(N)=[OH+])c1: O, 214.8

O=[N+]([O-])c1cc(Cl)[nH]n1

O=[N+]([O-])c1cc(Cl)[nH][nH+]1: N, 194.4

O=C(O)OCc1ccc([N+](=O)[O-])cc1

O=[N+]([O-])c1ccc(COC(O)=[OH+])cc1: O, 189.9
O=C(O)[OH+]Cc1ccc([N+](=O)[O-])cc1: O, 170.3
O=C([OH2+])OCc1ccc([N+](=O)[O-])cc1: O, 165.4